Vibrations of O=C1NC(=O)[C@@H](B(O)O)[C@H]1Oc1ccccc1, C10H10BNO5 (calculated, isolated molecules, harmonic)

Harmonic vibrations (cm^-1): 26, 46, 56, 68, 107, 143, 146, 180, 217, 264, 295, 358, 386, 419, 421, 452, 510, 541, 555, 567, 610, 619, 628, 645, 675, 703, 742, 748, 763, 776, 809, 840, 883, 906, 912, 968, 982, 998, 1000, 1020, 1031, 1048, 1092, 1106, 1121, 1171, 1172, 1197, 1222, 1256, 1267, 1290, 1324, 1354, 1361, 1371, 1382, 1395, 1464, 1492, 1533, 1641, 1650, 1788, 1841, 3033, 3110, 3185, 3193, 3206, 3213, 3219, 3622, 3722, 3854
Zero-point energy: 127.1 kcal/mol
Entropy at 298.15 K (vibrations below 60 cm^-1 counted as 60): 507.0 J/(mol K)
Rotational constants (GHz): 0.800, 0.332, 0.257